**Acidities (calculated, gas phase, 298.15 K, ±2 kJ/mol)**

**CC(=O)NCOC(=O)CS(C)(=O)=O**

ion formed: atom, deprotonation enthalpy (kJ/mol)
- CC(=O)NCOC(=O)[CH-]S(C)(=O)=O: C, 1410.0
- CC(=O)[N-]COC(=O)CS(C)(=O)=O: N, 1438.8
- [CH2-]S(=O)(=O)CC(=O)OCNC(C)=O: C, 1487.9
- [CH2-]C(=O)NCOC(=O)CS(C)(=O)=O: C, 1539.8

**C=Cc1nccc(C(C)=O)n1**

- C=Cc1nccc(C([CH2-])=O)n1: C, 1484.7

**OCN1CCOC(Cc2ccccc2)C1**

- [O-]CN1CCOC(Cc2ccccc2)C1: O, 1534.2

**O=C1OC(Cc2ccccc2)CC1C1CC1**

- O=C1OC(Cc2ccccc2)C[C-]1C1CC1: C, 1521.9

**COC(=O)CC(C)(C)C(=O)OC**

- COC(=O)[CH-]C(C)(C)C(=O)OC: C, 1533.0